Calculated bond dissociation enthalpy by substituent (gas phase, 298.15 K, machine-learned potential, ±0.5 kcal/mol):

substituent	molecule	product	bond dissociation enthalpy (kcal/mol)
trimethylsilyl	C[Si](C)(C)c1cccc([SiH3])c1	C[Si](C)(C)c1c[c]cc([SiH3])c1 + [H]	111.9
methyl	Cc1cccc([SiH3])c1	Cc1c[c]cc([SiH3])c1 + [H]	112.2
vinyl	C=Cc1cccc([SiH3])c1	C=Cc1c[c]cc([SiH3])c1 + [H]	112.3
H	silylbenzene, [SiH3]c1ccccc1	[SiH3]c1c[c]ccc1 + [H]	112.4
chloromethyl	[SiH3]c1cccc(CCl)c1	[SiH3]c1c[c]cc(CCl)c1 + [H]	112.6
methoxycarbonyl	COC(=O)c1cccc([SiH3])c1	COC(=O)c1c[c]cc([SiH3])c1 + [H]	112.8

substituent	molecule	product	bond dissociation enthalpy (kcal/mol)
methoxy	COc1cccc(OCOC(C)=O)c1	COc1cccc([O])c1 + [CH2]OC(C)=O	67.9
aminomethyl	CC(=O)OCOc1cccc(CN)c1	[CH2]OC(C)=O + NCc1cccc([O])c1	68.3
methylthio	CSc1cccc(OCOC(C)=O)c1	CSc1cccc([O])c1 + [CH2]OC(C)=O	68.4
dimethylamino	CC(=O)OCOc1cccc(N(C)C)c1	[CH2]OC(C)=O + CN(C)c1cccc([O])c1	68.5
hydroxy	CC(=O)OCOc1cccc(O)c1	[CH2]OC(C)=O + [O]c1cccc(O)c1	68.5
amino	CC(=O)OCOc1cccc(N)c1	[CH2]OC(C)=O + Nc1cccc([O])c1	68.5
methyl	CC(=O)OCOc1cccc(C)c1	[CH2]OC(C)=O + Cc1cccc([O])c1	68.6
ethyl	CCc1cccc(OCOC(C)=O)c1	CCc1cccc([O])c1 + [CH2]OC(C)=O	68.8
tert-butyl	CC(=O)OCOc1cccc(C(C)(C)C)c1	[CH2]OC(C)=O + CC(C)(C)c1cccc([O])c1	68.8
hydroxymethyl	CC(=O)OCOc1cccc(CO)c1	[CH2]OC(C)=O + [O]c1cccc(CO)c1	68.9
cyclopropyl	CC(=O)OCOc1cccc(C2CC2)c1	[CH2]OC(C)=O + [O]c1cccc(C2CC2)c1	68.9
isopropyl	CC(=O)OCOc1cccc(C(C)C)c1	[CH2]OC(C)=O + CC(C)c1cccc([O])c1	69.0
H	CC(=O)OCOc1ccccc1	[CH2]OC(C)=O + [O]c1ccccc1	69.1
acetoxy	CC(=O)OCOc1cccc(OC(C)=O)c1	[CH2]OC(C)=O + CC(=O)Oc1cccc([O])c1	69.2
mercapto	CC(=O)OCOc1cccc(S)c1	[CH2]OC(C)=O + [O]c1cccc(S)c1	69.3
phenyl	CC(=O)OCOc1cccc(-c2ccccc2)c1	[CH2]OC(C)=O + [O]c1cccc(-c2ccccc2)c1	69.4
acetamido	CC(=O)Nc1cccc(OCOC(C)=O)c1	CC(=O)Nc1cccc([O])c1 + [CH2]OC(C)=O	69.5
vinyl	C=Cc1cccc(OCOC(C)=O)c1	C=Cc1cccc([O])c1 + [CH2]OC(C)=O	69.7
fluoro	CC(=O)OCOc1cccc(F)c1	[CH2]OC(C)=O + [O]c1cccc(F)c1	69.8
carbamoyl	CC(=O)OCOc1cccc(C(N)=O)c1	[CH2]OC(C)=O + NC(=O)c1cccc([O])c1	70.0
chloro	CC(=O)OCOc1cccc(Cl)c1	[CH2]OC(C)=O + [O]c1cccc(Cl)c1	70.1
ethynyl	C#Cc1cccc(OCOC(C)=O)c1	C#Cc1cccc([O])c1 + [CH2]OC(C)=O	70.1
bromo	CC(=O)OCOc1cccc(Br)c1	[CH2]OC(C)=O + [O]c1cccc(Br)c1	70.1
acetyl	CC(=O)OCOc1cccc(C(C)=O)c1	[CH2]OC(C)=O + CC(=O)c1cccc([O])c1	70.2
methoxycarbonyl	COC(=O)c1cccc(OCOC(C)=O)c1	COC(=O)c1cccc([O])c1 + [CH2]OC(C)=O	70.4
carboxy	CC(=O)OCOc1cccc(C(=O)O)c1	[CH2]OC(C)=O + [O]c1cccc(C(=O)O)c1	70.7
formyl	CC(=O)OCOc1cccc(C=O)c1	[CH2]OC(C)=O + [O]c1cccc(C=O)c1	70.8
trifluoromethyl	CC(=O)OCOc1cccc(C(F)(F)F)c1	[CH2]OC(C)=O + [O]c1cccc(C(F)(F)F)c1	70.9
methylsulfonyl	CC(=O)OCOc1cccc(S(C)(=O)=O)c1	[CH2]OC(C)=O + CS(=O)(=O)c1cccc([O])c1	71.7
cyano	CC(=O)OCOc1cccc(C#N)c1	[CH2]OC(C)=O + N#Cc1cccc([O])c1	71.7
nitro	CC(=O)OCOc1cccc([N+](=O)[O-])c1	[CH2]OC(C)=O + [O]c1cccc([N+](=O)[O-])c1	72.0

substituent	molecule	product	bond dissociation enthalpy (kcal/mol)
tert-butyl	COC(CC(C)(C)C)(OC)c1ccc(C#N)cc1	[CH2]OC(CC(C)(C)C)(OC)c1ccc(C#N)cc1 + [H]	96.2
H	COC(C)(OC)c1ccc(C#N)cc1	[CH2]OC(C)(OC)c1ccc(C#N)cc1 + [H]	96.7
vinyl	C=CCC(OC)(OC)c1ccc(C#N)cc1	[CH2]OC(CC=C)(OC)c1ccc(C#N)cc1 + [H]	97.3
methylthio	COC(CSC)(OC)c1ccc(C#N)cc1	[CH2]OC(CSC)(OC)c1ccc(C#N)cc1 + [H]	97.4
trifluoromethyl	COC(CC(F)(F)F)(OC)c1ccc(C#N)cc1	[CH2]OC(CC(F)(F)F)(OC)c1ccc(C#N)cc1 + [H]	97.4
ethynyl	C#CCC(OC)(OC)c1ccc(C#N)cc1	C#CCC(O[CH2])(OC)c1ccc(C#N)cc1 + [H]	97.6